Calculated tautomeric equilibria (isolated molecules, 298.15 K, ±2 kJ/mol)

tautomer A: tautomer B | ΔH (A to B) (kJ/mol) | ΔG (A to B) (kJ/mol) | B at equilibrium (%)
CC(=O)Oc1ccc(C(C)(C)C)nn1: C=C(O)Oc1ccc(C(C)(C)C)nn1 | 89 | 93 | <1
CC(=O)Oc1ccc(C(C)=O)nn1: C=C(O)Oc1ccc(C(C)=O)nn1 | 84 | 89 | <1
CC(=O)Oc1ccc(C(C)=O)nn1: C=C(O)c1ccc(OC(C)=O)nn1 | 36 | 39 | <1
CC(=O)Oc1ccc(C(C)C)nn1: C=C(O)Oc1ccc(C(C)C)nn1 | 89 | 93 | <1
CC(=O)Oc1ccc(C(N)=O)nn1: C=C(O)Oc1ccc(C(N)=O)nn1 | 86 | 90 | <1
CC(=O)Oc1ccc(C(N)=O)nn1: CC(=O)Oc1ccc(C(=N)O)nn1 | 60 | 61 | <1
CC(=O)Oc1ccc(C(N)=O)nn1: C=C(O)Oc1ccc(C(=N)O)nn1 | 136 | 143 | <1
CC(=O)Oc1ccc(C)nn1: C=C(O)Oc1ccc(C)nn1 | 85 | 90 | <1
CC(=O)Oc1ccc(CN)nn1: C=C(O)Oc1ccc(CN)nn1 | 84 | 89 | <1